Calculated oxime formation with NO by substituent (gas phase, 298.15 K, ±2 kJ/mol):

substituent      molecule               product                     reaction enthalpy (kJ/mol)
methoxycarbonyl  COC(=O)CC(=O)CO        COC(=O)CC(CO)=NO + O        -49
nitrooxy         O=C(CO)CO[N+](=O)[O-]  O=[N+]([O-])OCC(CO)=NO + O  -39
hydroxymethyl    O=C(CO)CCO             OCCC(CO)=NO + O             -35
methyl           CCC(=O)CO              CCC(CO)=NO + O              -36
methoxy          COCC(=O)CO             COCC(CO)=NO + O             -41
ethyl            CCCC(=O)CO             CCCC(CO)=NO + O             -37
acetoxy          CC(=O)OCC(=O)CO        CC(=O)OCC(CO)=NO + O        -38
mercapto         O=C(CO)CS              OCC(CS)=NO + O              -43
dimethylamino    CN(C)CC(=O)CO          CN(C)CC(CO)=NO + O          -49
carboxymethyl    O=C(O)CCC(=O)CO        O=C(O)CCC(CO)=NO + O        -36
benzyl           O=C(CO)CCc1ccccc1      OCC(CCc1ccccc1)=NO + O      -35
aminomethyl      NCCC(=O)CO             NCCC(CO)=NO + O             -40